# (Na2S)4 clusters (from a machine-learned potential, ±0.5 kcal/mol), calculated

| isomer | shape | neighbours per atom | relative energy (kcal/mol) |
| --- | --- | --- | --- |
| A | round | 3.2 | 0 |
| B | compact | 3.3 | 7 |
| C | long | 3.0 | 10 |
| D | compact | 3.0 | 10 |
| E | compact | 3.2 | 11 |

Isomer A (Å):
12
Na8S4
Na      1.166      0.341     -0.216
S       1.225      0.717      2.453
Na      2.223     -1.681      1.918
Na     -0.738      2.185      1.435
Na      3.083     -1.055     -1.845
S       3.005      1.584     -1.590
Na      0.533      2.264     -2.260
Na     -0.733     -0.940      1.192
Na     -0.810     -1.384     -1.911
Na      3.152      2.015      1.022
S      -1.387      0.967     -0.829
S       1.155     -2.349     -0.415

Neighbours:
Na: 6 with 2 S, 1 with 4 S, 1 with 3 S
S: 3 with 5 Na, 1 with 4 Na

Isomer B (Å):
atom,x,y,z
S,-0.508,-2.631,-0.040
Na,1.040,-0.990,1.569
Na,-2.344,-1.581,-1.676
Na,-1.469,-0.185,0.841
Na,2.932,1.344,1.625
Na,1.036,1.577,-0.700
S,-1.497,0.953,-1.635
Na,2.118,-3.015,-0.374
S,0.296,1.656,1.920
S,2.889,-0.455,-0.353
Na,0.576,-0.876,-1.816
Na,-1.528,2.777,0.319

Neighbours:
Na: 4 with 3 S, 4 with 2 S
S: 4 with 5 Na

Isomer C (Å):
S (-0.94, 0.00, 3.36); Na (-0.52, -0.47, 5.72); Na (-1.45, 0.51, -1.04); Na (0.24, -1.56, -1.93); S (-1.99, -2.11, -0.28); Na (0.14, -1.36, 1.22); S (1.24, 0.57, -0.35); S (-1.08, -0.01, -3.68); Na (-2.83, -1.24, 1.99); Na (-2.78, -1.74, -2.79); Na (0.63, 1.59, 1.93); Na (0.97, 1.35, -2.87)

Neighbours:
Na: 4 with 2 S, 3 with 3 S, 1 with 1 S
S: 2 with 4 Na, 2 with 5 Na


# (NaF)6 clusters (±0.05 eV)

| isomer | shape | neighbours per atom | relative energy (eV) |
| --- | --- | --- | --- |
| A | compact | 3.3 | 0.0 |
| B | compact | 3.0 | 0.1 |
| C | long | 3.0 | 0.9 |

Isomer A (Å):
F (1.35, 0.55, 1.53); Na (1.42, -1.37, 0.57); Na (-0.93, 0.41, 1.37); F (-1.06, 2.41, 2.19); Na (-0.59, -0.67, -1.47); F (1.54, -0.53, -1.40); F (-0.70, -1.55, 0.48); F (1.18, 3.43, 0.32); Na (-0.95, 3.25, 0.23); Na (1.07, 2.54, 2.27); Na (1.40, 1.46, -0.57); F (-0.88, 1.33, -0.73)

Neighbours:
F: 4 with 3 Na, 2 with 4 Na
Na: 4 with 3 F, 2 with 4 F

Isomer B (Å):
F 1.506 2.364 -0.020
Na -0.202 -1.407 1.065
Na 0.686 3.181 1.761
F 1.816 1.793 3.000
F 1.639 -0.710 0.269
Na -2.109 0.839 1.597
Na 2.588 0.935 1.216
Na -0.033 1.054 3.741
F -1.031 -0.589 2.841
Na 0.503 0.720 -0.917
F -1.161 2.485 2.547
F -1.341 -0.030 -0.181

Neighbours:
F: 6 with 3 Na
Na: 6 with 3 F

Isomer C (Å):
F 2.442 0.316 3.017
Na -2.410 2.172 -2.519
Na 3.362 1.865 1.823
F -3.356 0.711 -1.461
Na 1.053 2.116 -0.132
F -0.084 0.344 1.180
F -0.676 2.161 -1.380
F 1.558 3.012 1.798
Na -1.685 0.581 -0.211
Na 0.639 1.459 2.906
Na 1.872 -0.608 1.176
F 2.841 0.867 0.006

Neighbours:
F: 4 with 3 Na, 1 with 2 Na, 1 with 4 Na
Na: 4 with 3 F, 1 with 2 F, 1 with 4 F


# Cu2S clusters by size (errors not measured)

| units | shape | neighbours per atom | binding energy per unit, from single units (kJ/mol) |
| --- | --- | --- | --- |
| 2 | compact | 2.0 | 125 |
| 3 | round | 2.7 | 215 |
| 4 | compact | 2.5 | 286 |
| 5 | compact | 2.5 | 327 |


# NaBO2 clusters by size (errors not measured)

| units | shape | neighbours per atom | binding energy per unit, from single units (kcal/mol) |
| --- | --- | --- | --- |
| 2 | flat | 2.0 | 33.1 |
| 3 | compact | 3.0 | 38.2 |